# Tautomeric equilibria, computed (isolated molecules, 298.15 K, ±0.02 eV)

{"tautomer_a": "CC(=O)OC1CCC(C2CC2)C1", "tautomer_b": "C=C(O)OC1CCC(C2CC2)C1", "delta_h_a_to_b_ev": 1.171, "delta_g_a_to_b_ev": 1.225, "b_at_equilibrium": "<1"}
{"tautomer_a": "O=C1CCC(S)CC1[N+](=O)[O-]", "tautomer_b": "O=C1CCC(S)CC1=[N+]([O-])O", "delta_h_a_to_b_ev": 0.054, "delta_g_a_to_b_ev": 0.083, "b_at_equilibrium": 4}
{"tautomer_a": "O=C1CCC(S)CC1[N+](=O)[O-]", "tautomer_b": "[O-][N+](O)=C1CC(S)CC=C1O", "delta_h_a_to_b_ev": 0.467, "delta_g_a_to_b_ev": 0.487, "b_at_equilibrium": "<1"}
{"tautomer_a": "O=C1CCC(S)CC1[N+](=O)[O-]", "tautomer_b": "O=[N+]([O-])C1CC(S)CC=C1O", "delta_h_a_to_b_ev": 0.240, "delta_g_a_to_b_ev": 0.255, "b_at_equilibrium": "<1"}
{"tautomer_a": "O=C1CCC(S)CC1[N+](=O)[O-]", "tautomer_b": "O=[N+]([O-])C1=C(O)CCC(S)C1", "delta_h_a_to_b_ev": -0.108, "delta_g_a_to_b_ev": -0.079, "b_at_equilibrium": 96}
{"tautomer_a": "CC(=O)NC1CC(C(C)C)OC1=O", "tautomer_b": "CC(=O)NC1=C(O)OC(C(C)C)C1", "delta_h_a_to_b_ev": 0.904, "delta_g_a_to_b_ev": 0.937, "b_at_equilibrium": "<1"}
{"tautomer_a": "CC(=O)NC1CC(C(C)C)OC1=O", "tautomer_b": "C=C(O)NC1CC(C(C)C)OC1=O", "delta_h_a_to_b_ev": 1.116, "delta_g_a_to_b_ev": 1.153, "b_at_equilibrium": "<1"}
{"tautomer_a": "CC(=O)NC1CC(C(C)C)OC1=O", "tautomer_b": "C=C(O)NC1=C(O)OC(C(C)C)C1", "delta_h_a_to_b_ev": 2.218, "delta_g_a_to_b_ev": 2.220, "b_at_equilibrium": "<1"}
{"tautomer_a": "CC(=O)NC1CC(C(C)C)OC1=O", "tautomer_b": "CC(O)=NC1=C(O)OC(C(C)C)C1", "delta_h_a_to_b_ev": 1.567, "delta_g_a_to_b_ev": 1.589, "b_at_equilibrium": "<1"}
{"tautomer_a": "CN(CC(N)=O)C(=O)CCO", "tautomer_b": "CN(CC(=N)O)C(O)=CCO", "delta_h_a_to_b_ev": 1.572, "delta_g_a_to_b_ev": 1.584, "b_at_equilibrium": "<1"}
{"tautomer_a": "CN(CC(N)=O)C(=O)CCO", "tautomer_b": "CN(CC(N)=O)C(O)=CCO", "delta_h_a_to_b_ev": 1.040, "delta_g_a_to_b_ev": 1.042, "b_at_equilibrium": "<1"}
{"tautomer_a": "CN(CC(N)=O)C(=O)CCO", "tautomer_b": "CN(C=C(N)O)C(=O)CCO", "delta_h_a_to_b_ev": 0.900, "delta_g_a_to_b_ev": 0.924, "b_at_equilibrium": "<1"}
{"tautomer_a": "CN(CC(N)=O)C(=O)CCO", "tautomer_b": "CN(C=C(N)O)C(O)=CCO", "delta_h_a_to_b_ev": 1.983, "delta_g_a_to_b_ev": 1.978, "b_at_equilibrium": "<1"}
{"tautomer_a": "CN(C)C(=O)CCC=O", "tautomer_b": "CN(C)C(O)=CCC=O", "delta_h_a_to_b_ev": 0.917, "delta_g_a_to_b_ev": 0.986, "b_at_equilibrium": "<1"}
{"tautomer_a": "CN(C)C(=O)CCC=O", "tautomer_b": "CN(C)C(O)=CC=CO", "delta_h_a_to_b_ev": 1.149, "delta_g_a_to_b_ev": 1.208, "b_at_equilibrium": "<1"}
{"tautomer_a": "CN(C)C(=O)CCC=O", "tautomer_b": "CN(C)C(=O)CC=CO", "delta_h_a_to_b_ev": 0.247, "delta_g_a_to_b_ev": 0.276, "b_at_equilibrium": "<1"}
{"tautomer_a": "CCNS(=O)(=O)COC(C)=O", "tautomer_b": "C=C(O)OCS(=O)(=O)NCC", "delta_h_a_to_b_ev": 1.112, "delta_g_a_to_b_ev": 1.143, "b_at_equilibrium": "<1"}
{"tautomer_a": "CCC1CCC(=O)C(F)C1", "tautomer_b": "CCC1CC=C(O)C(F)C1", "delta_h_a_to_b_ev": 0.315, "delta_g_a_to_b_ev": 0.323, "b_at_equilibrium": "<1"}
{"tautomer_a": "CCC1CCC(=O)C(F)C1", "tautomer_b": "CCC1CCC(O)=C(F)C1", "delta_h_a_to_b_ev": 0.289, "delta_g_a_to_b_ev": 0.294, "b_at_equilibrium": "<1"}
{"tautomer_a": "N#Cc1ccc2cc(C(N)=O)oc2c1", "tautomer_b": "N#Cc1ccc2cc(C(=N)O)oc2c1", "delta_h_a_to_b_ev": 0.511, "delta_g_a_to_b_ev": 0.534, "b_at_equilibrium": "<1"}